## Computed geometry (gas phase, Å, at the energy minimum)

33
C12H16F3NSi
C 2.1123 0.0425 -2.7969
C -3.0137 0.5266 1.5153
C -1.4216 2.6335 3.0651
H 0.1902 -1.3590 1.1053
H 2.2143 1.0387 -0.8947
C 1.9094 -1.1923 -4.9542
F 1.1870 -0.3599 -5.7215
H -1.8122 -0.3331 4.4106
H -0.0841 -0.1051 4.2038
C -1.0088 -0.3353 3.6721
C 0.5486 -0.4679 0.6013
H 1.4075 0.1355 2.3423
H -3.8442 0.6432 2.2131
H -2.2154 2.7308 3.8070
H -0.4759 2.8736 3.5525
H -3.1940 1.1931 0.6706
H -0.0532 1.5923 0.2641
C 0.7283 -1.9317 -2.8713
H -0.2487 -2.4494 -1.0359
H 0.3252 -2.7711 -3.4180
H -0.9326 -1.3503 3.2794
F 3.1964 -0.9211 -5.2061
N 1.3636 0.4618 1.3824
H -1.5959 3.3826 2.2915
Si -1.3844 0.9172 2.3356
H -3.0309 -0.4974 1.1397
F 1.6702 -2.4313 -5.3968
C -0.0337 0.8372 1.0465
C 1.7911 0.2207 -1.4606
C 1.5799 -1.0347 -3.5017
H 2.7839 0.7295 -3.2920
C 0.4095 -1.7472 -1.5309
C 0.9321 -0.6718 -0.8173

Structure: C[Si](C)(C)[C@H]1N[C@@H]1c1ccc(C(F)(F)F)cc1